Conformers (calculated, gas phase, atoms numbered as in the SMILES, hydrogens last, ±0.4 kJ/mol)

**CO[C@@H](Oc1nocc1/C=N/O)c1ncc(NO)c(NN)n1**

| conformer | shape | energy above the lowest (kJ/mol) |
| --- | --- | --- |
| 1 | C1-O2-C3-O4 -69°; O2-C3-O4-C5 -169°; C3-O4-C5-N6 5°; C8-C9-C10-N11 2°; C10-N11-O12-H29 -180° | 0.00 |
| 2 | C1-O2-C3-O4 -68°; O2-C3-O4-C5 -170°; C3-O4-C5-N6 6°; C8-C9-C10-N11 0°; C10-N11-O12-H29 179°; hydrogen bond N20-H···O18 2.09 Å | 1.29 |
| 3 | C1-O2-C3-O4 70°; O2-C3-O4-C5 -158°; C3-O4-C5-N6 80°; C8-C9-C10-N11 174°; C10-N11-O12-H29 -179° | 9.55 |
| 4 | C1-O2-C3-O4 71°; O2-C3-O4-C5 -109°; C3-O4-C5-N6 6°; C8-C9-C10-N11 179°; C10-N11-O12-H29 179° | 14.03 |
| 5 | C1-O2-C3-O4 64°; O2-C3-O4-C5 70°; C3-O4-C5-N6 1°; C8-C9-C10-N11 -177°; C10-N11-O12-H29 179° | 14.89 |

**O=C(CC1CC1)SCOC(F)(F)F**

| conformer | shape | energy above the lowest (kJ/mol) |
| --- | --- | --- |
| 1 | O1-C2-C3-C4 79°; C2-C3-C4-C5 85°; O1-C2-S7-C8 -5°; C2-S7-C8-O9 -87°; S7-C8-O9-C10 178° | 0.00 |
| 2 | O1-C2-C3-C4 18°; C2-C3-C4-C5 155°; O1-C2-S7-C8 4°; C2-S7-C8-O9 86°; S7-C8-O9-C10 -180° | 0.79 |
| 3 | O1-C2-C3-C4 95°; C2-C3-C4-C5 -147°; O1-C2-S7-C8 0°; C2-S7-C8-O9 89°; S7-C8-O9-C10 178° | 1.46 |
| 4 | O1-C2-C3-C4 74°; C2-C3-C4-C5 -42°; O1-C2-S7-C8 -4°; C2-S7-C8-O9 -86°; S7-C8-O9-C10 -180° | 3.36 |
| 5 | O1-C2-C3-C4 71°; C2-C3-C4-C5 32°; O1-C2-S7-C8 2°; C2-S7-C8-O9 89°; S7-C8-O9-C10 -173° | 4.87 |